## Computed electron affinities of radicals (gas phase, 298.15 K, machine-learned potential, ±3 kJ/mol)

radical: anion | electron affinity (kJ/mol)
NCN1CC[C](C(N)=O)CC1=O: NCN1CC[C-](C(N)=O)CC1=O | 174
NCN1CCC(C(N)=O)[CH]C1=O: NCN1CCC(C(N)=O)[CH-]C1=O | 201
[NH]c1nc(C(=O)OC(=O)NC2CCCC2)cc2ccc(N)cc12: [NH-]c1nc(C(=O)OC(=O)NC2CCCC2)cc2ccc(N)cc12 | 240
[NH]c1ccc2cc(C(=O)OC(=O)NC3CCCC3)nc(N)c2c1: [NH-]c1ccc2cc(C(=O)OC(=O)NC3CCCC3)nc(N)c2c1 | 254
Nc1ccc2cc(C(=O)OC(=O)[N]C3CCCC3)nc(N)c2c1: Nc1ccc2cc(C(=O)OC(=O)[N-]C3CCCC3)nc(N)c2c1 | 307
[NH]C(=O)C1CCN(CN)C(=O)C1: [NH-]C(=O)C1CCN(CN)C(=O)C1 | 326